Computed geometry and vibrations (isolated molecules, Å, at the energy minimum)

**S[C@]1(/C=C/c2ccccc2)C[N@]1CC[C@@H]1CC[C@H]2CCCC[C@H]2N1, C21H30N2S**

54
S[C@]1(/C=C/c2ccccc2)C[N@]1CC[C@@H]1CC[C@H]2CCCC[C@H]2N1
H 3.543 3.114 -1.198
C 1.914 0.053 4.440
H 0.880 -0.414 -0.882
H -1.670 1.258 -0.324
H -0.817 -0.032 0.490
H -0.761 -3.781 -0.368
C 1.399 1.216 2.371
S -0.008 3.017 -2.247
C -1.968 -2.127 -1.033
C 0.905 0.747 5.096
C 1.414 2.447 -1.300
H 2.933 0.819 -3.719
H -0.241 2.605 2.505
C 0.137 1.671 4.389
H -2.716 -0.302 -1.872
C -0.651 -2.705 -0.523
C 0.591 -0.925 -1.803
H -4.071 -2.128 -0.595
C 1.678 -0.677 -2.841
H -2.190 -2.628 -1.984
C -3.138 -2.376 -0.080
H 2.576 -1.199 -2.503
C 1.683 1.406 0.945
H 1.427 -2.790 -1.125
H 1.237 1.289 -3.652
H -3.847 0.265 0.333
H 0.279 -2.948 -2.450
C 1.171 2.364 0.164
N 2.337 1.457 -1.848
H -0.603 1.801 -2.279
C 2.154 0.285 3.091
C -3.049 -1.536 1.191
H -3.927 -1.715 1.813
H 2.940 -0.259 2.581
H -3.187 -3.440 0.166
N -0.684 -0.336 -2.234
H 2.356 0.690 0.487
H -2.180 -1.837 1.782
H 0.711 0.568 6.144
C 0.474 -2.420 -1.509
H 2.512 -0.670 4.977
C 2.737 2.853 -1.871
C 0.378 1.900 3.042
H 1.380 -1.142 -3.788
H -0.657 2.208 4.889
C -1.817 -0.629 -1.337
H -2.850 0.543 1.752
C 2.033 0.781 -3.104
H 0.512 3.123 0.564
H -0.904 -0.708 -3.154
H -0.395 -2.273 0.448
C -2.934 -0.056 0.845
H 2.709 3.375 -2.822
C -1.732 0.202 -0.058

Vibrational wavenumbers, cm⁻¹: 6, 18, 29, 59, 62, 84, 101, 105, 124, 154, 161, 184, 209, 242, 265, 272, 286, 293, 319, 341, 352, 360, 381, 407, 416, 445, 449, 465, 472, 482, 516, 522, 537, 548, 569, 609, 627, 654, 701, 702, 749, 753, 774, 790, 812, 828, 852, 861, 864, 868, 876, 878, 900, 906, 928, 933, 942, 973, 987, 991, 996, 1000, 1009, 1015, 1017, 1035, 1047, 1049, 1060, 1064, 1076, 1089, 1100, 1109, 1115, 1120, 1123, 1138, 1150, 1168, 1172, 1178, 1190, 1196, 1200, 1223, 1231, 1247, 1270, 1278, 1285, 1293, 1299, 1325, 1326, 1329, 1335, 1349, 1353, 1356, 1362, 1365, 1368, 1376, 1382, 1388, 1390, 1396, 1408, 1414, 1419, 1471, 1480, 1482, 1486, 1488, 1495, 1496, 1502, 1504, 1505, 1512, 1532, 1624, 1649, 1692, 2514, 2986, 2999, 3009, 3010, 3013, 3017, 3027, 3033, 3034, 3044, 3057, 3060, 3061, 3070, 3073, 3076, 3080, 3084, 3094, 3099, 3156, 3171, 3172, 3180, 3188, 3196, 3199, 3207, 3467
Zero-point energy: 298.0 kcal/mol
Entropy at 298.15 K (vibrations below 60 cm^-1 counted as 60): 642.7 J/(mol K)
Rotational constants (GHz): 0.234, 0.201, 0.141

**S[C@]1(/C=C/c2ccccc2)C[N@@]1CC[C@@H]1CC[C@@H]2CCCC[C@@H]2N1, C21H30N2S**

54
S[C@]1(/C=C/c2ccccc2)C[N@@]1CC[C@@H]1CC[C@@H]2CCCC[C@@H]2N1
C -1.846 -1.368 0.459
C -3.089 4.075 4.323
H 0.946 0.699 -4.455
H -3.366 4.201 5.361
H 2.105 -1.276 1.977
C 3.011 -2.280 -1.780
H 1.311 1.513 -2.112
C -2.436 5.018 2.210
H -2.597 1.286 0.718
H -0.023 -1.187 3.212
C -2.710 2.617 2.428
H 0.987 -1.806 -4.572
C 1.968 -1.803 -4.088
H -4.802 -1.584 1.968
H -2.603 0.089 3.534
N 1.232 -0.593 -0.508
C 2.602 -2.668 -0.350
C 1.948 0.687 -4.017
H 2.425 -3.744 -0.288
H 3.716 -0.532 -4.109
H 2.862 0.692 -2.085
H 0.458 -2.484 -0.262
N -1.204 -1.900 1.667
H 0.110 -0.573 -2.273
C -0.022 -1.168 2.121
C 1.167 -0.617 -1.979
H -2.194 5.875 1.598
H -3.327 1.952 4.380
H -0.045 -0.123 1.801
C -2.635 1.291 1.802
C 1.241 -1.836 1.605
H 1.039 -2.714 -2.415
C -2.773 5.188 3.547
H -2.145 3.613 0.615
H -2.247 -2.111 -0.216
C 1.328 -1.924 0.089
C 2.701 -0.539 -4.518
S -3.761 -2.360 2.299
C -2.576 0.122 2.450
H 3.545 -3.100 -2.263
H 1.313 -2.846 2.015
C 1.849 0.645 -2.499
C -2.410 3.743 1.657
H 2.049 -0.059 -0.228
C -3.061 2.803 3.770
H -1.370 -0.506 0.007
C 1.764 -1.909 -2.576
H 2.796 -0.516 -5.604
H 3.412 -2.441 0.348
H 2.492 -2.694 -4.440
H 3.701 -1.433 -1.757
H 2.445 1.605 -4.332
H -2.797 6.178 3.981
C -2.486 -1.197 1.785

Vibrational wavenumbers, cm⁻¹: 12, 17, 28, 36, 46, 81, 92, 104, 117, 123, 163, 175, 185, 206, 227, 252, 265, 278, 289, 300, 338, 358, 377, 379, 409, 413, 425, 445, 454, 472, 488, 521, 543, 552, 608, 617, 627, 633, 693, 704, 739, 764, 774, 796, 805, 824, 843, 850, 854, 862, 873, 876, 909, 924, 929, 941, 946, 967, 983, 987, 990, 1002, 1005, 1009, 1017, 1020, 1034, 1049, 1051, 1071, 1086, 1097, 1102, 1104, 1118, 1123, 1133, 1138, 1152, 1168, 1173, 1180, 1194, 1200, 1211, 1229, 1245, 1251, 1273, 1288, 1294, 1296, 1302, 1322, 1327, 1328, 1332, 1341, 1356, 1356, 1363, 1368, 1371, 1379, 1385, 1387, 1394, 1403, 1407, 1411, 1423, 1471, 1483, 1484, 1488, 1490, 1492, 1497, 1504, 1508, 1511, 1512, 1532, 1626, 1650, 1696, 2690, 2973, 3005, 3005, 3010, 3018, 3020, 3020, 3022, 3025, 3036, 3047, 3062, 3064, 3070, 3070, 3077, 3080, 3081, 3085, 3111, 3150, 3158, 3172, 3181, 3190, 3198, 3208, 3210, 3477
Zero-point energy: 297.7 kcal/mol
Entropy at 298.15 K (vibrations below 60 cm^-1 counted as 60): 659.2 J/(mol K)
Rotational constants (GHz): 0.288, 0.107, 0.087

**S[C@]1(Cl)COc2conc2C1, C6H6ClNO2S**

17
S[C@]1(Cl)COc2conc2C1
H -1.840 0.258 -0.906
H 0.685 -1.701 -3.139
C -0.544 0.990 0.616
N -0.999 2.003 1.306
H -0.822 1.607 -1.422
C 0.293 0.160 1.402
H -0.559 -1.890 -0.096
C -0.847 0.706 -0.815
H 1.116 -2.145 -0.648
C 0.408 -1.411 -0.274
C 0.309 0.752 2.619
O -0.461 1.859 2.578
Cl 1.753 0.537 -1.568
O 0.948 -0.937 0.954
S -0.429 -1.019 -2.847
C 0.192 -0.305 -1.311
H 0.796 0.534 3.551

Vibrational wavenumbers, cm⁻¹: 66, 152, 197, 213, 246, 269, 315, 359, 366, 376, 453, 534, 593, 608, 671, 689, 742, 794, 879, 899, 927, 930, 959, 970, 1058, 1087, 1131, 1184, 1220, 1246, 1296, 1308, 1332, 1394, 1460, 1476, 1491, 1549, 1682, 2704, 3033, 3047, 3130, 3145, 3293
Zero-point energy: 73.6 kcal/mol
Entropy at 298.15 K (vibrations below 60 cm^-1 counted as 60): 402.0 J/(mol K)
Rotational constants (GHz): 1.744, 0.582, 0.560

**SC1(S)N[C@H]1NCCO[C@H]1CC[C@@H]2CCCC[C@H]2N1, C13H25N3OS2**

44
SC1(S)N[C@H]1NCCO[C@H]1CC[C@@H]2CCCC[C@H]2N1
C -0.911 -2.329 0.691
H -4.753 -1.556 0.363
H 1.410 -1.444 1.996
H -1.725 -3.368 -0.999
H -3.395 -3.243 1.552
H -3.092 0.323 0.280
N 2.248 3.607 0.017
H -3.709 -1.671 -1.041
H -3.928 -3.890 0.011
H 0.655 -2.569 -0.753
C -3.724 -1.740 0.050
N -0.498 0.128 0.785
H 4.193 2.870 0.198
C 0.555 -2.546 0.337
C 0.589 2.995 -1.841
H 1.460 1.983 -3.768
C -3.283 -3.139 0.469
H 0.969 -0.011 -0.651
O 1.584 1.004 1.028
N 1.253 4.258 -2.192
H -0.677 1.931 -0.107
C 2.874 1.221 0.492
C -1.356 -0.932 0.250
H 2.789 2.821 -1.852
H -1.509 -4.382 0.418
S 0.271 1.829 -3.168
H -1.011 -2.367 1.785
H 3.267 2.955 1.689
H 3.626 0.619 1.013
H -1.267 -0.879 -0.843
H -0.578 0.151 1.798
H 0.885 5.012 -1.618
C -2.804 -0.669 0.628
H -2.886 -0.667 1.720
C 3.206 2.697 0.632
H 1.382 3.603 0.547
H 0.893 -3.516 0.704
S -0.811 3.128 -0.741
C 1.428 -1.428 0.903
C 1.961 3.301 -1.341
C 0.896 -0.078 0.445
H 2.884 0.929 -0.565
C -1.827 -3.389 0.091
H 2.465 -1.551 0.586

Vibrational wavenumbers, cm⁻¹: 18, 28, 46, 68, 81, 122, 140, 141, 167, 214, 226, 235, 241, 255, 271, 291, 314, 318, 331, 349, 381, 412, 435, 444, 459, 473, 505, 520, 532, 544, 555, 588, 640, 765, 778, 819, 836, 842, 854, 860, 864, 881, 887, 904, 907, 930, 949, 952, 982, 1016, 1025, 1034, 1049, 1064, 1068, 1078, 1103, 1116, 1124, 1124, 1147, 1154, 1159, 1166, 1187, 1189, 1196, 1208, 1226, 1235, 1261, 1283, 1287, 1292, 1306, 1318, 1321, 1329, 1334, 1349, 1370, 1377, 1383, 1385, 1389, 1393, 1397, 1406, 1410, 1416, 1435, 1475, 1484, 1488, 1491, 1493, 1495, 1499, 1508, 1519, 1532, 2420, 2681, 2966, 2971, 2990, 2994, 3009, 3010, 3017, 3020, 3026, 3027, 3033, 3046, 3064, 3073, 3078, 3081, 3081, 3084, 3107, 3131, 3469, 3481, 3495
Zero-point energy: 239.9 kcal/mol
Entropy at 298.15 K (vibrations below 60 cm^-1 counted as 60): 587.9 J/(mol K)
Rotational constants (GHz): 0.503, 0.193, 0.164

**S[C@]12CCC[C@]1(O[C@H]1CO[C@H]3CCCCC[C@H]3C1)CNCC2, C18H31NO2S**

53
S[C@]12CCC[C@]1(O[C@H]1CO[C@H]3CCCCC[C@H]3C1)CNCC2
C 0.140 0.046 0.285
H -0.347 0.067 -1.779
O 0.792 2.262 -0.553
H -2.566 1.119 -2.590
H -1.644 -0.553 -0.764
C -0.534 2.594 -0.150
H -1.446 -1.630 1.786
C -0.789 -2.488 1.633
H -2.411 1.588 -0.190
H 2.022 0.656 -0.523
C -0.583 4.513 -1.855
H 2.534 -3.899 3.238
H 1.193 -1.835 3.505
O 0.736 -1.245 0.235
C 2.946 -2.588 1.068
H 3.502 -1.751 3.026
H -0.607 2.444 0.936
H -0.175 5.523 -1.894
S 1.554 -4.463 2.525
C 2.894 -1.489 2.160
H 1.107 -0.294 2.672
H 0.162 3.871 -2.328
H -3.497 3.161 -3.164
C -1.960 1.959 -2.242
H -2.473 5.382 -2.419
C -2.759 3.255 -2.365
N -1.281 -3.246 0.482
H 3.752 -3.304 1.217
H 1.140 -3.331 -0.953
H -0.361 0.183 1.246
C 1.247 1.093 0.106
H -0.492 -5.115 0.925
C 1.404 -1.336 2.560
H -1.710 4.379 -0.007
H 3.066 -2.136 0.084
C 1.571 -3.249 1.133
H -1.660 4.527 -3.710
H -3.332 3.403 -1.446
C -1.892 4.484 -2.643
H -0.857 -3.113 2.524
H 1.688 1.357 1.075
C -0.416 -4.371 0.128
H 1.657 -4.884 -0.278
C -1.514 1.615 -0.818
C -0.732 4.083 -0.397
H -0.820 -4.834 -0.772
H -1.084 1.989 -2.895
H 0.015 4.591 0.214
C 1.056 -3.993 -0.090
H -1.311 -2.618 -0.311
C -0.872 0.214 -0.832
H 3.290 -0.553 1.771
C 0.654 -2.040 1.436

Vibrational wavenumbers, cm⁻¹: 23, 42, 49, 85, 113, 136, 138, 161, 170, 178, 194, 208, 219, 254, 256, 281, 303, 310, 322, 336, 345, 365, 392, 399, 402, 444, 456, 486, 508, 517, 520, 580, 600, 633, 657, 671, 702, 734, 761, 790, 792, 806, 829, 853, 861, 863, 888, 895, 909, 915, 925, 930, 947, 955, 986, 987, 996, 1006, 1022, 1028, 1065, 1069, 1077, 1084, 1093, 1094, 1103, 1114, 1135, 1140, 1151, 1154, 1167, 1174, 1181, 1199, 1204, 1215, 1218, 1229, 1233, 1249, 1254, 1258, 1272, 1289, 1302, 1304, 1306, 1314, 1331, 1335, 1338, 1348, 1357, 1366, 1368, 1373, 1378, 1380, 1386, 1391, 1392, 1394, 1400, 1408, 1421, 1429, 1477, 1481, 1484, 1488, 1489, 1493, 1494, 1496, 1499, 1509, 1510, 1516, 1516, 1517, 2711, 2957, 2987, 3007, 3022, 3023, 3029, 3032, 3034, 3035, 3041, 3046, 3051, 3052, 3061, 3061, 3065, 3069, 3074, 3077, 3083, 3088, 3092, 3095, 3097, 3099, 3101, 3102, 3116, 3124, 3520
Zero-point energy: 299.5 kcal/mol
Entropy at 298.15 K (vibrations below 60 cm^-1 counted as 60): 605.7 J/(mol K)
Rotational constants (GHz): 0.674, 0.128, 0.116